Geometry (calculated, gas phase, Å, at the energy minimum)

26
C9H11N3O3
O -1.28 2.15 -0.36
N 0.01 -0.82 2.53
C -2.16 -0.00 2.19
H 0.92 -0.33 -3.38
O -4.26 0.63 2.21
H 3.28 -0.62 -1.52
C -1.33 0.83 -0.59
N -3.09 0.49 1.47
H 2.87 0.78 -2.53
H 1.91 -1.50 2.88
C -0.43 0.09 0.34
O -1.99 0.34 -1.47
H 3.09 0.99 -0.79
C 1.26 -1.05 2.14
C -0.82 -0.25 1.65
H -0.31 -0.94 -2.27
C 0.76 -0.78 -2.40
H -1.88 2.56 -0.99
N 1.28 0.13 -1.38
C 1.74 -0.77 0.87
C 2.71 0.32 -1.55
H -2.31 -0.27 3.23
H -4.88 0.96 1.55
H 2.76 -1.00 0.62
C 0.88 -0.20 -0.07
H 1.27 -1.74 -2.37
SMILES: CN(C)c1ccnc(/C=N/O)c1C(=O)O